**Heats of reaction (computed, gas phase, 298.15 K, machine-learned potential, ±0.6 kcal/mol)**

reaction: ΔH (kcal/mol) | ΔG (kcal/mol) | log10 K
CC(=O)CC(N)CBr + CO (methanol) → COC(C)(O)CC(N)CBr: -9.2 | 4.8 | -3.6
CC(=O)CC(N)CBr → C=C(N)CC(C)=O + Br (hydrogen bromide): 11.4 | 0.7 | -0.5
CC(=O)CC(N)CC#N + CO (methanol) → COC(C)(O)CC(N)CC#N: -11.0 | 3.1 | -2.3
CC(=O)CC(N)CC#N + ClCl (chlorine) → CC(=O)CC(N)C(Cl)C#N + Cl (hydrogen chloride): -24.7 | -23.6 | 17.3
CC(=O)CC(N)CCl + ClCl (chlorine) → CC(=O)CC(N)C(Cl)Cl + Cl (hydrogen chloride): -27.7 | -26.9 | 19.8
CC(=O)CC(N)CCl + O (water) → CC(=O)CC(N)CO + Cl (hydrogen chloride): 4.7 | 5.4 | -3.9
CC(=O)NCC(N)CS + C (methane) → CC(=O)NCC(C)N + CS (methanethiol): 4.7 | 1.6 | -1.2
CC(=O)NCC(N)CS + ClCl (chlorine) → NC(CS)CNC(=O)CCl + Cl (hydrogen chloride): -25.9 | -25.5 | 18.7
CC(=O)OCC(N)CN + O (water) → CC(=O)O (acetic acid) + NCC(N)CO: 2.4 | 1.1 | -0.8
CC(=O)OCC(N)CN + ClCl (chlorine) → CC(=O)OC(Cl)C(N)CN + Cl (hydrogen chloride): -30.3 | -29.9 | 21.9
CC(C)(C)CC(N)CS + C (methane) → CC(C)(C)C (neopentane) + CC(N)CS: -0.8 | -1.7 | 1.2
CC(C)(C)CC(N)CS + ClCl (chlorine) → CC(C)(C)C(Cl)C(N)CS + Cl (hydrogen chloride): -31.2 | -30.1 | 22.1
CC(C)CC(N)CBr → C=C(N)CC(C)C + Br (hydrogen bromide): 10.4 | -0.6 | 0.4
CC(C)CC(N)CBr + ClCl (chlorine) → CC(C)(Cl)CC(N)CBr + Cl (hydrogen chloride): -33.2 | -32.2 | 23.6
CC(C)CC(N)CC#N + ClCl (chlorine) → CC(CCl)CC(N)CC#N + Cl (hydrogen chloride): -28.8 | -27.8 | 20.4
CC(C)CC(N)CC#N + C (methane) → C#N (hydrogen cyanide) + CCC(N)CC(C)C: 11.3 | 10.9 | -8.0